# Computed conformers (gas phase, atoms numbered as in the SMILES, hydrogens last, ±0.004 eV)

## CC(=O)C[C@@H]1CCN1

conformer: shape | relative energy (eV)
- 1: C1-C2-C4-C5 -166°; C2-C4-C5-C6 169° | 0.000
- 2: C1-C2-C4-C5 -113°; C2-C4-C5-C6 168° | 0.041
- 3: C1-C2-C4-C5 177°; C2-C4-C5-C6 -71° | 0.045
- 4: C1-C2-C4-C5 95°; C2-C4-C5-C6 50° | 0.051
- 5: C1-C2-C4-C5 92°; C2-C4-C5-C6 164° | 0.078

## C[C@@H]1CCN1

- 1: differs in other angles | 0.000
- 2: differs in other angles | 0.042
- 3: differs in other angles | 0.092

## COC(=O)[C@@H]1CCN1

- 1: C1-O2-C3-O4 -1°; O2-C3-C5-C6 -81° | 0.000
- 2: C1-O2-C3-O4 0°; O2-C3-C5-C6 90° | 0.074
- 3: C1-O2-C3-O4 2°; O2-C3-C5-C6 170° | 0.083
- 4: C1-O2-C3-O4 0°; O2-C3-C5-C6 -19° | 0.124
- 5: C1-O2-C3-O4 -180°; O2-C3-C5-C6 164° | 0.393

## COc1ccc([C@@H]2CCN2)cc1

- 1: C1-O2-C3-C4 -180°; C5-C6-C7-C8 46° | 0.000
- 2: C1-O2-C3-C4 2°; C5-C6-C7-C8 35° | 0.011
- 3: C1-O2-C3-C4 0°; C5-C6-C7-C8 -24° | 0.054
- 4: C1-O2-C3-C4 1°; C5-C6-C7-C8 149° | 0.055